# Proton affinities, calculated (gas phase, 298.15 K, from a machine-learned potential, ±2 kJ/mol)

## COC1CCCCCC1C(F)(F)F

ion formed: atom; proton affinity (kJ/mol)
C[OH+]C1CCCCCC1C(F)(F)F: O; 827.1

## COC1CCCCCNC1C(=O)Nc1cccs1

COC1CCCCC[NH2+]C1C(=O)Nc1cccs1: N; 969.7
COC1CCCCCNC1C(=[OH+])Nc1cccs1: O; 950.0

## COC1CCCCCO1

COC1CCCCC[OH+]1: O; 845.7

## COC1CCCCNN1

COC1CCCC[NH2+]N1: N; 948.6
COC1CCCCN[NH2+]1: N; 934.4